**Effects of one substituent (calculated, gas phase, 298.15 K, from a machine-learned potential, ±0.5 kcal/mol)**

Bond dissociation enthalpy

substituent: molecule; product; bond dissociation enthalpy (kcal/mol)
- ethyl: CCCCCCCC(N)=O; [CH2]CCCC + [CH2]CC(N)=O; 88.6
- methyl: CCCCCCC(N)=O; [CH2]CCC + [CH2]CC(N)=O; 88.8
- aminomethyl: NCCCCCCC(N)=O; [CH2]CCCN + [CH2]CC(N)=O; 89.0
- fluoro: NC(=O)CCCCCF; [CH2]CC(N)=O + [CH2]CCF; 89.2
- cyclopropyl: NC(=O)CCCCCC1CC1; [CH2]CC(N)=O + [CH2]CCC1CC1; 89.3
- mercapto: NC(=O)CCCCCS; [CH2]CC(N)=O + [CH2]CCS; 89.3
- H: CCCCCC(N)=O; [CH2]CC + [CH2]CC(N)=O; 89.3
- isopropyl: CC(C)CCCCCC(N)=O; [CH2]CCC(C)C + [CH2]CC(N)=O; 89.3
- tert-butyl: CC(C)(C)CCCCCC(N)=O; [CH2]CCC(C)(C)C + [CH2]CC(N)=O; 89.5
- vinyl: C=CCCCCCC(N)=O; [CH2]CCC=C + [CH2]CC(N)=O; 89.5
- methoxy: COCCCCCC(N)=O; [CH2]CCOC + [CH2]CC(N)=O; 89.7
- methylthio: CSCCCCCC(N)=O; [CH2]CCSC + [CH2]CC(N)=O; 89.8
- ethynyl: C#CCCCCCC(N)=O; C#CCC[CH2] + [CH2]CC(N)=O; 89.8
- carboxy: NC(=O)CCCCCC(=O)O; [CH2]CC(N)=O + [CH2]CCC(=O)O; 89.8
- trifluoromethyl: NC(=O)CCCCCC(F)(F)F; [CH2]CC(N)=O + [CH2]CCC(F)(F)F; 89.9
- bromo: NC(=O)CCCCCBr; [CH2]CC(N)=O + [CH2]CCBr; 90.0
- chloro: NC(=O)CCCCCCl; [CH2]CC(N)=O + [CH2]CCCl; 90.1
- hydroxy: NC(=O)CCCCCO; [CH2]CC(N)=O + [CH2]CCO; 90.1
- amino: NCCCCCC(N)=O; [CH2]CCN + [CH2]CC(N)=O; 90.4
- methoxycarbonyl: COC(=O)CCCCCC(N)=O; [CH2]CCC(=O)OC + [CH2]CC(N)=O; 90.5
- benzyl: NC(=O)CCCCCCc1ccccc1; [CH2]CC(N)=O + [CH2]CCCc1ccccc1; 90.5
- nitro: NC(=O)CCCCC[N+](=O)[O-]; [CH2]CC(N)=O + [CH2]CC[N+](=O)[O-]; 90.6
- phenyl: NC(=O)CCCCCc1ccccc1; [CH2]CC(N)=O + [CH2]CCc1ccccc1; 90.8
- acetoxy: CC(=O)OCCCCCC(N)=O; [CH2]CCOC(C)=O + [CH2]CC(N)=O; 90.9
- hydroxymethyl: NC(=O)CCCCCCO; [CH2]CC(N)=O + [CH2]CCCO; 90.9
- cyano: N#CCCCCCC(N)=O; [CH2]CCC#N + [CH2]CC(N)=O; 91.0
- formyl: NC(=O)CCCCCC=O; [CH2]CC(N)=O + [CH2]CCC=O; 91.3
- dimethylamino: CN(C)CCCCCC(N)=O; [CH2]CCN(C)C + [CH2]CC(N)=O; 91.7
- acetyl: CC(=O)CCCCCC(N)=O; [CH2]CCC(C)=O + [CH2]CC(N)=O; 91.9
- methylsulfonyl: CS(=O)(=O)CCCCCC(N)=O; [CH2]CCS(C)(=O)=O + [CH2]CC(N)=O; 92.2
- carbamoyl: NC(=O)CCCCCC(N)=O; [CH2]CC(N)=O + [CH2]CCC(N)=O; 93.0
- acetamido: CC(=O)NCCCCCC(N)=O; [CH2]CCNC(C)=O + [CH2]CC(N)=O; 93.2

Oxime formation with NO

substituent: molecule; product; reaction enthalpy (kcal/mol)
- H: CSCC=O; CSCC=NO + O; -13.1
- vinyl: C=CC(=O)CSC; C=CC(CSC)=NO + O; -12.0
- cyanomethyl: CSCC(=O)CC#N; CSCC(CC#N)=NO + O; -11.9
- dimethylphosphino: CSCC(=O)P(C)C; CSCC(=NO)P(C)C + O; -11.7
- propargyl: C#CCC(=O)CSC; C#CCC(CSC)=NO + O; -11.3
- 2-thienyl: CSCC(=O)c1cccs1; CSCC(=NO)c1cccs1 + O; -10.0
- cyclopropyl: CSCC(=O)C1CC1; CSCC(=NO)C1CC1 + O; -8.0

Proton affinity

substituent: molecule; product; proton affinity (kcal/mol)
- cyano: CCCNC(=O)OCC#N; CCCNC(=[OH+])OCC#N; 199.6
- nitro: CCCNC(=O)OC[N+](=O)[O-]; CCCNC(=[OH+])OC[N+](=O)[O-]; 200.1
- trifluoromethyl: CCCNC(=O)OCC(F)(F)F; CCCNC(=[OH+])OCC(F)(F)F; 200.6
- fluoro: CCCNC(=O)OCF; CCCNC(=[OH+])OCF; 203.5
- bromo: CCCNC(=O)OCBr; CCCNC(=[OH+])OCBr; 205.5
- chloro: CCCNC(=O)OCCl; CCCNC(=[OH+])OCCl; 205.6
- mercapto: CCCNC(=O)OCS; CCCNC(=[OH+])OCS; 208.0
- H: CCCNC(=O)OC; CCCNC(=[OH+])OC; 208.7
- hydroxy: CCCNC(=O)OCO; CCCNC(=[OH+])OCO; 208.7
- ethynyl: C#CCOC(=O)NCCC; C#CCOC(=[OH+])NCCC; 209.7
- methylsulfonyl: CCCNC(=O)OCS(C)(=O)=O; CCCNC(=[OH+])OCS(C)(=O)=O; 209.9
- formyl: CCCNC(=O)OCC=O; CCCNC(=[OH+])OCC=O; 210.5
- methyl: CCCNC(=O)OCC; CCCNC(=[OH+])OCC; 211.2
- isopropyl: CCCNC(=O)OCC(C)C; CCCNC(=[OH+])OCC(C)C; 212.0
- ethyl: CCCNC(=O)OCCC; CCCNC(=[OH+])OCCC; 212.0
- carboxy: CCCNC(=O)OCC(=O)O; CCCNC(=[OH+])OCC(=O)O; 212.0
- cyclopropyl: CCCNC(=O)OCC1CC1; CCCNC(=[OH+])OCC1CC1; 212.0
- vinyl: C=CCOC(=O)NCCC; C=CCOC(=[OH+])NCCC; 212.4
- tert-butyl: CCCNC(=O)OCC(C)(C)C; CCCNC(=[OH+])OCC(C)(C)C; 212.9
- methylthio: CCCNC(=O)OCSC; CCCNC(=[OH+])OCSC; 213.6
- methoxy: CCCNC(=O)OCOC; CCCNC(=[OH+])OCOC; 213.9
- acetyl: CCCNC(=O)OCC(C)=O; CCCNC(=[OH+])OCC(C)=O; 215.3
- phenyl: CCCNC(=O)OCc1ccccc1; CCCNC(=[OH+])OCc1ccccc1; 215.5
- methoxycarbonyl: CCCNC(=O)OCC(=O)OC; CCCNC(=[OH+])OCC(=O)OC; 216.1
- acetoxy: CCCNC(=O)OCOC(C)=O; CCCNC(=[OH+])OCOC(C)=O; 217.3
- benzyl: CCCNC(=O)OCCc1ccccc1; CCCNC(=[OH+])OCCc1ccccc1; 218.0
- amino: CCCNC(=O)OCN; CCCNC(=[OH+])OCN; 218.3
- hydroxymethyl: CCCNC(=O)OCCO; CCCNC(=[OH+])OCCO; 218.8
- carbamoyl: CCCNC(=O)OCC(N)=O; CCCNC(=[OH+])OCC(N)=O; 220.3
- acetamido: CCCNC(=O)OCNC(C)=O; CCCNC(=[OH+])OCNC(C)=O; 223.8